Proton affinities of CC(C)(C)C1CCCOC1NO, computed (isolated molecules, 298.15 K, ±0.02 eV)

ion formed	atom	proton affinity (eV)
CC(C)(C)C1CCCOC1[NH2+]O	N	9.463